Calculated reaction energies (isolated molecules, 298.15 K, ±2 kJ/mol):

reaction: type | ΔH (kJ/mol) | Gibbs energy of reaction (kJ/mol) | log10 K
CCOc1cn[nH]n1 + ClCl = CC(Cl)Oc1cn[nH]n1 + Cl: chlorination of a saturated carbon | -131 | -128 | 22.4
CCOc1cn[nH]n1 + ClCl = CCOc1n[nH]nc1Cl + Cl: chlorination of the aromatic ring | -106 | -105 | 18.4
CCOc1cn[nH]n1 + O[N+](=O)[O-] = CCOc1n[nH]nc1[N+](=O)[O-] + O: nitration of the aromatic ring with nitric acid | -92 | -86 | 15.1
CCOc1cn[nH]n1 + C = CC + COc1cn[nH]n1: exchange of groups with methane | 25 | 22 | -3.8
CCOc1cn[nH]n1 + ClCl = ClCCOc1cn[nH]n1 + Cl: chlorination of a saturated carbon | -111 | -109 | 19.1
CC1CCC(=O)O1 + ClCl = O=C1CCC(CCl)O1 + Cl: chlorination of a saturated carbon | -112 | -111 | 19.4
CC1CCC(=O)O1 + ClCl = CC1OC(=O)CC1Cl + Cl: chlorination of a saturated carbon | -120 | -118 | 20.7
CC(C)NC(=S)NCN + ClCl = CC(C)(Cl)NC(=S)NCN + Cl: chlorination of a saturated carbon | -123 | -122 | 21.3
CC(C)NC(=S)NCN + ClCl = CC(C)NC(=S)NC(N)Cl + Cl: chlorination of a saturated carbon | -136 | -134 | 23.5
CC(C)NC(=S)NCN + C = CC + CCNC(=S)NCN: exchange of groups with methane | 25 | 20 | -3.5
CCC(O)COOC + [H][H] = CCC(O)CO + CO: reduction of the peroxide with hydrogen | -282 | -296 | 51.8
CCC(O)COOC = CC=CCOOC + O: loss of water | 49 | 1 | -0.2
CCC(O)COOC + C = CC + COOCC(C)O: exchange of groups with methane | 11 | 7 | -1.3
CCC(O)COOC + ClCl = COOCC(O)C(C)Cl + Cl: chlorination of a saturated carbon | -125 | -121 | 21.1
CCC(O)COOC + ClCl = CCC(O)(Cl)COOC + Cl: chlorination of a saturated carbon | -141 | -134 | 23.5
CCC(O)COOC = CCC(=O)COOC + [H][H]: loss of hydrogen from the alcohol | 67 | 30 | -5.3
CCC(O)COOC = CCC=COOC + O: loss of water | 47 | 0 | 0.1
CC(=O)c1ncsn1 + C#N = CC(O)(C#N)c1ncsn1: addition of hydrogen cyanide to the carbonyl group | -49 | 0 | 0.0
CC(=O)c1ncsn1 + NO = CC(=NO)c1ncsn1 + O: oxime formation | -49 | -39 | 6.9
CC(=O)c1ncsn1 + CN = CN=C(C)c1ncsn1 + O: imine formation with methylamine | -8 | -4 | 0.7
CC(=O)c1ncsn1 + CO = COC(C)(O)c1ncsn1: addition of methanol to the carbonyl group | -45 | 11 | -1.9
CC(=O)c1ncsn1 + O = CC(O)(O)c1ncsn1: hydration of the carbonyl group | -29 | 21 | -3.7
CC(=O)c1ncsn1 + ClCl = CC(=O)c1nsc(Cl)n1 + Cl: chlorination of the aromatic ring | -110 | -108 | 18.8
CC(=O)c1ncsn1 + ClCl = O=C(CCl)c1ncsn1 + Cl: chlorination of a saturated carbon | -98 | -95 | 16.7
CC(=O)c1ncsn1 + O[N+](=O)[O-] = CC(=O)c1nsc([N+](=O)[O-])n1 + O: nitration of the aromatic ring with nitric acid | -82 | -77 | 13.6
CN(C)CC(=O)Cl + ClCl = CN(CCl)CC(=O)Cl + Cl: chlorination of a saturated carbon | -137 | -135 | 23.7
CN(C)CC(=O)Cl + ClCl = CN(C)C(Cl)C(=O)Cl + Cl: chlorination of a saturated carbon | -119 | -116 | 20.4
CN(C)CC(=O)Cl + C = CCN(C)C + O=CCl: exchange of groups with methane | 44 | 37 | -6.4
CN(C)CC(=O)Cl + O = CN(C)CC(=O)O + Cl: hydrolysis of the acyl chloride | -38 | -33 | 5.8
CN(C)CC(=O)Cl + C = CC(=O)Cl + CN(C)C: exchange of groups with methane | 12 | 6 | -1.0
C=CCC=NCC#N + Br = N#CCN=CCCCBr: addition of hydrogen bromide to the C=C bond | -77 | -29 | 5.1
C=CCC=NCC#N + C = C#N + C=CCC=NCC: exchange of groups with methane | 23 | 21 | -3.7
C=CCC=NCC#N + [H][H] = C=CCCNCC#N: hydrogenation of the C=N bond | -95 | -56 | 9.7
C=CCC=NCC#N + O = N#CCN=CCCCO: addition of water to the C=C bond | -44 | 6 | -1.1
C=CCC=NCC#N + O = C=CCC=NCC(N)=O: addition of water to the C≡N bond | -93 | -46 | 8.1
C=CCC=NCC#N + [H][H] = CCCC=NCC#N: hydrogenation of the C=C bond | -129 | -93 | 16.3
C=CCC=NCC#N + C=CC=C = N#CCN=CCC1CC=CCC1: Diels-Alder reaction with 1,3-butadiene | -169 | -106 | 18.6
C=CCC=NCC#N + ClCl = C=CC(Cl)C=NCC#N + Cl: chlorination of a saturated carbon | -117 | -114 | 20.0
CO[SiH2]CCO + ClCl = OCC[SiH2]OCCl + Cl: chlorination of a saturated carbon | -137 | -131 | 23.0
CO[SiH2]CCO = C=C[SiH2]OC + O: loss of water | 41 | -9 | 1.5
CO[SiH2]CCO + C = CC[SiH2]OC + CO: exchange of groups with methane | 28 | 15 | -2.6
CO[SiH2]CCO = CO[SiH2]CC=O + [H][H]: loss of hydrogen from the alcohol | 64 | 24 | -4.3
CO[SiH2]CCO + ClCl = CO[SiH2]C(Cl)CO + Cl: chlorination of a saturated carbon | -123 | -123 | 21.5
CO[SiH2]CCO + C = CCO + CO[SiH2]C: exchange of groups with methane | 2 | -10 | 1.8